# Computed vibrations (gas phase, harmonic)

## O/C(=C/c1ccc(F)cc1)CC(F)(F)F, C10H8F4O

Vibrational wavenumbers, cm⁻¹: 34, 43, 62, 81, 122, 156, 191, 289, 303, 352, 380, 381, 416, 424, 435, 482, 516, 528, 542, 557, 583, 646, 701, 729, 805, 825, 836, 853, 859, 881, 927, 951, 966, 988, 1035, 1113, 1120, 1176, 1181, 1206, 1228, 1266, 1273, 1297, 1314, 1329, 1333, 1385, 1437, 1455, 1473, 1553, 1634, 1658, 1724, 3078, 3130, 3150, 3184, 3209, 3217, 3222, 3823
Zero-point energy: 103.0 kcal/mol
Entropy at 298.15 K (vibrations below 60 cm^-1 counted as 60): 481.1 J/(mol K)
Rotational constants (GHz): 1.165, 0.301, 0.254

## O/C(=C/c1ccc(F)cc1)CCCl, C10H10ClFO

Vibrational wavenumbers, cm⁻¹: 33, 38, 81, 102, 139, 174, 212, 255, 325, 359, 383, 419, 424, 436, 494, 527, 575, 589, 647, 723, 776, 786, 807, 822, 831, 854, 874, 917, 959, 976, 1021, 1034, 1066, 1113, 1150, 1178, 1208, 1227, 1266, 1271, 1273, 1314, 1319, 1331, 1359, 1433, 1452, 1491, 1503, 1552, 1634, 1658, 1719, 3064, 3093, 3127, 3133, 3162, 3185, 3198, 3216, 3218, 3821
Zero-point energy: 112.0 kcal/mol
Entropy at 298.15 K (vibrations below 60 cm^-1 counted as 60): 463.7 J/(mol K)
Rotational constants (GHz): 1.067, 0.333, 0.261

## O/C(=C\c1ccc(F)cc1)CCCl, C10H10ClFO

Vibrational wavenumbers, cm⁻¹: 32, 38, 60, 87, 116, 179, 240, 306, 317, 347, 404, 419, 447, 478, 502, 528, 591, 640, 669, 694, 726, 786, 797, 837, 849, 862, 887, 940, 966, 974, 984, 1034, 1056, 1112, 1152, 1178, 1184, 1229, 1238, 1266, 1310, 1317, 1330, 1335, 1386, 1412, 1442, 1470, 1491, 1551, 1632, 1657, 1729, 3036, 3101, 3119, 3167, 3178, 3189, 3192, 3215, 3216, 3775
Zero-point energy: 112.1 kcal/mol
Entropy at 298.15 K (vibrations below 60 cm^-1 counted as 60): 464.0 J/(mol K)
Rotational constants (GHz): 1.742, 0.280, 0.258

## O/C(=C/c1ccccc1)COC(F)(F)F, C10H9F3O2

Vibrational wavenumbers, cm⁻¹: 20, 31, 58, 76, 117, 145, 162, 222, 268, 357, 362, 415, 425, 446, 449, 470, 510, 550, 626, 628, 630, 657, 701, 711, 763, 846, 861, 863, 902, 921, 936, 989, 1006, 1018, 1032, 1051, 1074, 1101, 1173, 1200, 1201, 1204, 1247, 1267, 1280, 1305, 1312, 1322, 1356, 1405, 1439, 1481, 1511, 1534, 1623, 1652, 1741, 3060, 3146, 3174, 3176, 3178, 3190, 3198, 3209, 3806
Zero-point energy: 111.2 kcal/mol
Entropy at 298.15 K (vibrations below 60 cm^-1 counted as 60): 485.1 J/(mol K)
Rotational constants (GHz): 1.114, 0.282, 0.249

## O/C(=C/c1ccccc1)Cc1cccs1, C13H12OS

Vibrational wavenumbers, cm⁻¹: 24, 32, 58, 76, 110, 126, 218, 276, 303, 358, 364, 415, 419, 466, 488, 504, 530, 580, 626, 637, 651, 711, 715, 728, 760, 769, 826, 851, 855, 861, 871, 901, 916, 934, 956, 989, 1004, 1018, 1050, 1059, 1097, 1099, 1148, 1171, 1196, 1199, 1217, 1251, 1278, 1300, 1318, 1323, 1356, 1395, 1415, 1474, 1479, 1482, 1532, 1575, 1622, 1651, 1734, 3038, 3118, 3168, 3175, 3178, 3189, 3196, 3202, 3208, 3225, 3255, 3760
Zero-point energy: 134.5 kcal/mol
Entropy at 298.15 K (vibrations below 60 cm^-1 counted as 60): 482.7 J/(mol K)
Rotational constants (GHz): 1.202, 0.266, 0.252

## O/C(=C\c1ccccc1)Cc1cccs1, C13H12OS

Vibrational wavenumbers, cm⁻¹: 31, 32, 53, 75, 92, 126, 222, 265, 288, 337, 364, 410, 441, 483, 501, 521, 578, 592, 623, 629, 669, 707, 716, 725, 758, 766, 803, 843, 861, 869, 873, 914, 924, 942, 948, 993, 1006, 1017, 1050, 1060, 1096, 1099, 1141, 1161, 1173, 1200, 1223, 1234, 1289, 1305, 1327, 1334, 1366, 1395, 1417, 1475, 1480, 1484, 1531, 1584, 1621, 1650, 1724, 3038, 3077, 3167, 3177, 3188, 3194, 3196, 3208, 3208, 3224, 3254, 3771
Zero-point energy: 134.6 kcal/mol
Entropy at 298.15 K (vibrations below 60 cm^-1 counted as 60): 484.3 J/(mol K)
Rotational constants (GHz): 1.158, 0.263, 0.238